## Reaction enthalpies from bond strengths (computed, isolated molecules, 298.15 K, bond dissociation enthalpies in kJ/mol, from a machine-learned potential, ±3 kJ/mol)

COC(C=O)NC(=O)c1ccccc1 + Cl (hydrogen chloride) → COC(Cl)C=O + NC(=O)c1ccccc1 (carbamoylbenzene); broken C-N in COC(C=O)NC(=O)c1ccccc1 346.9, Cl-H in Cl (hydrogen chloride) 431.1; formed C-Cl in COC(Cl)C=O 290.4, N-H in NC(=O)c1ccccc1 (carbamoylbenzene) 461.9; ΔH 778.0 - 752.3 = 25.7 kJ/mol

COC(CO)NC(=O)c1ccccc1 + OO (hydrogen peroxide) → O=C(NC(O)CO)c1ccccc1 + COO (methyl hydroperoxide); broken C-O in COC(CO)NC(=O)c1ccccc1 356.5, O-O in OO (hydrogen peroxide) 209.5; formed C-O in O=C(NC(O)CO)c1ccccc1 402.5, O-O in COO (methyl hydroperoxide) 184.3; ΔH 566.0 - 586.8 = -20.8 kJ/mol